Conformers of Nc1cc(CO)no1 (computed, gas phase, atoms numbered as in the SMILES, hydrogens last, ±0.1 kcal/mol):

| conformer | shape | relative energy (kcal/mol) |
| --- | --- | --- |
| 1 | H9-N1-C2-C3 -27°; C3-C4-C5-O6 -178°; C4-C5-O6-H14 -3°; hydrogen bond O6-H···N7 2.09 Å | 0.00 |
| 2 | H9-N1-C2-C3 27°; C3-C4-C5-O6 -44°; C4-C5-O6-H14 177° | 1.12 |